# Bond lengths and angles of N#C[C@@](O)(CN)CCl (calculated, isolated molecules, atoms numbered as in the SMILES, hydrogens last)

bond: length (Å)
- N1#C2: 1.157
- C2-C3: 1.491
- C3-O4: 1.397
- C3-C5: 1.533
- C5-N6: 1.457
- C3-C7: 1.523
- C7-Cl8: 1.774

angle: value (degrees)
- N1-C2-C3: 177.6
- C2-C3-O4: 110.1
- C2-C3-C5: 107.6
- C2-C3-C7: 106.4
- O4-C3-C5: 110.1
- O4-C3-C7: 109.1
- C5-C3-C7: 113.5
- C3-C5-N6: 107.6
- C3-C7-Cl8: 112.1